## Tautomers, calculated (gas phase, 298.15 K, ±1.2 to 3 kJ/mol)

tautomer A: tautomer B; ΔH (A to B) (kJ/mol); ΔG (A to B) (kJ/mol); B at equilibrium (%)
CC(C)C(C=O)CB(O)O: CC(C)C(=CO)CB(O)O; 32.5; 31.9; <1
CC(C)C(C=O)Cc1ccc(N)cc1: CC(C)C(=CO)Cc1ccc(N)cc1; 30.4; 33.0; <1
CC(C)C(C=O)Cc1ccco1: CC(C)C(=CO)Cc1ccco1; 31.3; 31.9; <1
CC(C)CC(C=O)P(C)C: CC(C)CC(=CO)P(C)C; 21.8; 25.1; <1
CC(C=O)B(O)O: CC(=CO)B(O)O; 14.8; 16.9; <1
CC(C=O)C(=O)O: CC(=CO)C(=O)O; -15.4; -10.4; 98
CC(C=O)C(C)(C)C: CC(=CO)C(C)(C)C; 30.1; 30.2; <1
CC(C=O)C1CCC1: CC(=CO)C1CCC1; 37.0; 38.3; <1
CC(C=O)CBr: CC(=CO)CBr; 24.9; 22.9; <1
CC(C=O)CC#N: CC(=CO)CC#N; 32.0; 31.1; <1
CC(C=O)CC(N)=O: CC(C=C(N)O)=CO; 106.8; 106.8; <1
CC(C=O)CC(N)=O: CC(=CO)CC(=N)O; 82.4; 84.1; <1
CC(C=O)CC(N)=O: CC(C=O)C=C(N)O; 86.7; 88.6; <1
CC(C=O)CC(N)=O: CC(C=O)CC(=N)O; 52.6; 51.0; <1
CC(C=O)CCC#N: CC(=CO)CCC#N; 34.8; 31.8; <1